Bond dissociation enthalpies, computed (isolated molecules, 298.15 K, some bonds left out, machine-learned potential, ±2 kJ/mol)

Cc1csc(Br)n1:

bond	radicals formed	bond dissociation enthalpy (kJ/mol)
C-H	Cc1[c]sc(Br)n1 + hydrogen atom ([H])	494.7
C-C	methyl radical ([CH3]) + Brc1n[c]cs1	450.0
C-H	[CH2]c1csc(Br)n1 + hydrogen atom ([H])	379.0
C-Br	Cc1cs[c]n1 + bromine atom ([Br])	327.7

O=C1CCC1S:

bond	radicals formed	bond dissociation enthalpy (kJ/mol)
C-H	O=C1C[CH]C1S + hydrogen atom ([H])	421.6
C-H	O=C1[CH]CC1S + hydrogen atom ([H])	391.1
S-H	O=C1CCC1[S] + hydrogen atom ([H])	362.0
C-H	O=C1CC[C]1S + hydrogen atom ([H])	341.6
C-S	O=C1[CH]CC1 + sulfanyl radical ([SH])	282.8

NCc1ccc(Cc2ccccc2)c(O)c1:

bond	radicals formed	bond dissociation enthalpy (kJ/mol)
C-H	NCc1[c]c(O)c(Cc2ccccc2)cc1 + hydrogen atom ([H])	478.3
C-H	NCc1[c]cc(Cc2ccccc2)c(O)c1 + hydrogen atom ([H])	474.2
C-H	NCc1ccc(Cc2cc[c]cc2)c(O)c1 + hydrogen atom ([H])	473.0
C-O	NCc1c[c]c(Cc2ccccc2)cc1 + hydroxyl radical ([OH])	472.4
C-H	NCc1ccc(Cc2c[c]ccc2)c(O)c1 + hydrogen atom ([H])	471.3
C-H	NCc1ccc(Cc2[c]cccc2)c(O)c1 + hydrogen atom ([H])	471.3
C-H	NCc1c[c]c(Cc2ccccc2)c(O)c1 + hydrogen atom ([H])	469.8
N-H	[NH]Cc1ccc(Cc2ccccc2)c(O)c1 + hydrogen atom ([H])	418.6
C-C	[CH2]N + Oc1c[c]ccc1Cc1ccccc1	399.1
C-C	NCc1cc[c]c(O)c1 + benzyl radical ([CH2]c1ccccc1)	389.2
C-C	[CH2]c1ccc(CN)cc1O + phenyl radical ([c]1ccccc1)	383.1
O-H	NCc1ccc(Cc2ccccc2)c([O])c1 + hydrogen atom ([H])	359.9
C-H	NCc1ccc([CH]c2ccccc2)c(O)c1 + hydrogen atom ([H])	350.6
C-H	N[CH]c1ccc(Cc2ccccc2)c(O)c1 + hydrogen atom ([H])	337.1
C-N	amino radical ([NH2]) + [CH2]c1ccc(Cc2ccccc2)c(O)c1	306.4

CCC1CCC(C)C(NC(=O)Nc2noc(P(C)C)n2)C1:

bond	radicals formed	bond dissociation enthalpy (kJ/mol)
C-N	CCC1CCC(C)C(NC([NH])=O)C1 + CP(C)c1n[c]no1	492.0
N-H	CCC1CCC(C)C([N]C(=O)Nc2noc(P(C)C)n2)C1 + hydrogen atom ([H])	462.4
N-H	CCC1CCC(C)C(NC(=O)[N]c2noc(P(C)C)n2)C1 + hydrogen atom ([H])	434.2
C-H	[CH2]C1CCC(CC)CC1NC(=O)Nc1noc(P(C)C)n1 + hydrogen atom ([H])	427.3
C-N	CCC1CCC(C)C([NH])C1 + CP(C)c1nc(N[C]=O)no1	426.7
C-H	[CH2]CC1CCC(C)C(NC(=O)Nc2noc(P(C)C)n2)C1 + hydrogen atom ([H])	424.0
C-H	CCC1[CH]C(NC(=O)Nc2noc(P(C)C)n2)C(C)CC1 + hydrogen atom ([H])	417.0
C-H	CCC1[CH]CC(C)C(NC(=O)Nc2noc(P(C)C)n2)C1 + hydrogen atom ([H])	415.5
C-H	CCC1C[CH]C(C)C(NC(=O)Nc2noc(P(C)C)n2)C1 + hydrogen atom ([H])	415.1
C-H	[CH2]P(C)c1nc(NC(=O)NC2CC(CC)CCC2C)no1 + hydrogen atom ([H])	414.0
C-H	C[CH]C1CCC(C)C(NC(=O)Nc2noc(P(C)C)n2)C1 + hydrogen atom ([H])	413.2
C-H	CCC1CC[C](C)C(NC(=O)Nc2noc(P(C)C)n2)C1 + hydrogen atom ([H])	410.7
C-H	CC[C]1CCC(C)C(NC(=O)Nc2noc(P(C)C)n2)C1 + hydrogen atom ([H])	406.7
C-H	CCC1CCC(C)[C](NC(=O)Nc2noc(P(C)C)n2)C1 + hydrogen atom ([H])	401.7
C-P	CCC1CCC(C)C(NC(=O)Nc2n[c]on2)C1 + C[P]C	397.1
C-N	CCC1CCC(C)C(N[C]=O)C1 + CP(C)c1nc([NH])no1	377.6
C-C	CCC1CC[CH]C(NC(=O)Nc2noc(P(C)C)n2)C1 + methyl radical ([CH3])	375.9
C-C	methyl radical ([CH3]) + [CH2]C1CCC(C)C(NC(=O)Nc2noc(P(C)C)n2)C1	373.8
C-C	ethyl radical ([CH2]C) + CC1CC[CH]CC1NC(=O)Nc1noc(P(C)C)n1	368.3
C-P	CCC1CCC(C)C(NC(=O)Nc2noc([P]C)n2)C1 + methyl radical ([CH3])	303.3

O=C(O)CNC(=O)NCCl:

bond	radicals formed	bond dissociation enthalpy (kJ/mol)
O-H	[O]C(=O)CNC(=O)NCCl + hydrogen atom ([H])	467.3
C-O	O=[C]CNC(=O)NCCl + hydroxyl radical ([OH])	464.7
N-H	O=C(O)CNC(=O)[N]CCl + hydrogen atom ([H])	443.2
N-H	O=C(O)C[N]C(=O)NCCl + hydrogen atom ([H])	442.5
C-N	[NH]CC(=O)O + O=[C]NCCl	404.2
C-H	O=C(O)CNC(=O)N[CH]Cl + hydrogen atom ([H])	400.8
C-N	O=[C]NCC(=O)O + [NH]CCl	398.4
C-N	[NH]C(=O)NCC(=O)O + [CH2]Cl	381.2
C-N	[CH2]C(=O)O + [NH]C(=O)NCCl	369.9
C-C	O=[C]O + [CH2]NC(=O)NCCl	364.2
C-H	O=C(O)[CH]NC(=O)NCCl + hydrogen atom ([H])	350.2
C-Cl	[CH2]NC(=O)NCC(=O)O + chlorine atom ([Cl])	332.2

C[N+](C)([O-])CCc1ccncc1:

bond	radicals formed	bond dissociation enthalpy (kJ/mol)
C-H	C[N+](C)([O-])CCc1[c]cncc1 + hydrogen atom ([H])	472.9
C-H	C[N+](C)([O-])CCc1c[c]ncc1 + hydrogen atom ([H])	448.2
C-C	[CH2]C[N+](C)(C)[O-] + [c]1ccncc1	429.5
C-H	[CH2][N+](C)([O-])CCc1ccncc1 + hydrogen atom ([H])	426.6
C-H	C[N+](C)([O-])[CH]Cc1ccncc1 + hydrogen atom ([H])	416.7
C-H	C[N+](C)([O-])C[CH]c1ccncc1 + hydrogen atom ([H])	372.7
C-C	[CH2][N+](C)(C)[O-] + [CH2]c1ccncc1	333.0

COC(CO)CC(F)F:

bond	radicals formed	bond dissociation enthalpy (kJ/mol)
C-F	COC(CO)C[CH]F + fluorine atom ([F])	509.7
O-H	COC(C[O])CC(F)F + hydrogen atom ([H])	443.1
C-H	COC([CH]C(F)F)CO + hydrogen atom ([H])	430.3
C-H	COC(CO)C[C](F)F + hydrogen atom ([H])	428.1
C-H	[CH2]OC(CO)CC(F)F + hydrogen atom ([H])	407.3
C-H	CO[C](CO)CC(F)F + hydrogen atom ([H])	403.2
C-C	[CH2]C(CO)OC + F[CH]F	400.0
C-O	[CH2]C(CC(F)F)OC + hydroxyl radical ([OH])	398.8
C-H	COC([CH]O)CC(F)F + hydrogen atom ([H])	394.3
C-C	CO[CH]CO + [CH2]C(F)F	372.4
C-O	methoxy radical (C[O]) + OC[CH]CC(F)F	368.2
C-O	methyl radical ([CH3]) + [O]C(CO)CC(F)F	357.9
C-C	CO[CH]CC(F)F + [CH2]O	350.6

CC(=O)ON=C[SiH3]:

bond	radicals formed	bond dissociation enthalpy (kJ/mol)
C-H	[CH2]C(=O)ON=C[SiH3] + hydrogen atom ([H])	412.9
C-C	methyl radical ([CH3]) + O=[C]ON=C[SiH3]	384.4
C-Si	[CH]=NOC(C)=O + [SiH3]	378.9
Si-H	CC(=O)ON=C[SiH2] + hydrogen atom ([H])	377.3
C-O	acetyl radical (C[C]=O) + [O]N=C[SiH3]	293.9
N-O	CC([O])=O + [N]=C[SiH3]	197.8